A distorted molecule, computed positions (Å), relaxed positions (Å), forces (kcal/mol/Å, ±0.2) and work on the way back, half of force times distance (kcal/mol). Atoms in the order of the SMILES, hydrogens last

**C=CC(=C)OC**

atom x y z x0 y0 z0 Fx Fy Fz work
C1 -0.826 -0.936 2.131 -0.887 -1.013 2.006 -541.2 -480.4 -328.3 55.5
C2 -1.076 -1.035 0.756 -1.042 -1.019 0.680 65.3 26.7 12.1 0.9
C3 -0.149 -0.283 -0.340 -0.255 -0.206 -0.244 -10.4 -3.4 283.2 14.0
C4 -0.321 -0.334 -1.553 -0.451 -0.252 -1.572 -112.6 -76.1 -185.9 6.0
O5 0.762 0.559 0.423 0.660 0.569 0.386 -24.3 -17.8 -74.9 2.5
C6 1.489 1.412 -0.543 1.468 1.383 -0.440 -52.7 35.9 114.3 5.9
H7 -1.690 -1.654 2.731 -1.502 -1.637 2.636 69.3 56.9 -28.1 8.3
H8 -0.315 -0.452 2.445 -0.146 -0.384 2.476 446.9 415.2 283.1 56.3
H9 -1.828 -1.694 0.319 -1.788 -1.653 0.218 4.8 5.2 7.2 -0.2
H10 0.156 0.322 -2.187 0.110 0.338 -2.277 19.7 18.6 -39.8 1.5
H11 -1.311 -1.110 -2.084 -1.211 -0.913 -1.955 79.0 60.0 43.0 12.6
H12 2.165 1.928 0.136 2.151 1.904 0.222 3.8 5.1 -15.8 -0.8
H13 0.793 2.049 -1.051 0.861 2.107 -0.986 -7.7 16.5 0.4 0.2
H14 1.902 0.829 -1.218 2.033 0.777 -1.151 60.2 -62.3 -70.5 3.2

Sum of the work: 166.0 kcal/mol. Energy above the relaxed shape: 143.4 kcal/mol